Electron affinities of radicals, calculated (gas phase, 298.15 K, from a machine-learned potential, ±0.5 kcal/mol)

| radical | anion | electron affinity (kcal/mol) |
| --- | --- | --- |
| C1CC2C[N]CC2O1 | C1CC2C[N-]CC2O1 | 21.3 |
| [NH]C1CCC(CO)CC1 | [NH-]C1CCC(CO)CC1 | 23.5 |
| [NH]Cc1cnncc1F | [NH-]Cc1cnncc1F | 36.5 |
| NC1CCC(C[O])CC1 | NC1CCC(C[O-])CC1 | 44.6 |
| [N-]=[N+]=CC(=O)[CH]C1CO1 | [N-]=[N+]=CC(=O)[CH-]C1CO1 | 52.1 |
| COC1=C[N]N=C1 | COc1cn[n-]c1 | 57.2 |